Conformers, calculated (isolated molecules, atoms numbered as in the SMILES, hydrogens last, ±0.1 kcal/mol)

C#CC/C=N\CC(=O)OC:

conformer: shape, ΔE (kcal/mol)
1: C2-C3-C4-N5 136°; C4-N5-C6-C7 74°; N5-C6-C7-O8 -28°; C6-C7-O9-C10 177°, 0.00
2: C2-C3-C4-N5 -140°; C4-N5-C6-C7 -75°; N5-C6-C7-O8 32°; C6-C7-O9-C10 -177°, 0.01
3: C2-C3-C4-N5 -147°; C4-N5-C6-C7 -91°; N5-C6-C7-O8 -132°; C6-C7-O9-C10 179°, 1.56

OCCC=C=Cc1ccccc1:

1: H13-O1-C2-C3 -74°; O1-C2-C3-C4 67°; C2-C3-C4-C5 5°; C5-C6-C7-C8 -4°, 0.00
2: H13-O1-C2-C3 -50°; O1-C2-C3-C4 64°; C2-C3-C4-C5 -110°; C5-C6-C7-C8 -1°, 0.78
3: H13-O1-C2-C3 58°; O1-C2-C3-C4 61°; C2-C3-C4-C5 -108°; C5-C6-C7-C8 179°, 1.28
4: H13-O1-C2-C3 175°; O1-C2-C3-C4 -63°; C2-C3-C4-C5 -119°; C5-C6-C7-C8 178°, 1.63

NC(=O)c1ncccc1F:

1: H11-N1-C2-O3 1°; N1-C2-C4-N5 1°, 0.00
2: H11-N1-C2-O3 179°; N1-C2-C4-N5 179°, 4.64

C=C[C@H](N/C=C\C(=C)C)C(=O)OC:

1: C1-C2-C3-N4 5°; C2-C3-N4-C5 83°; C3-N4-C5-C6 163°; C5-C6-C7-C8 179°; C2-C3-C10-O11 125°, 0.00
2: C1-C2-C3-N4 -6°; C2-C3-N4-C5 168°; C3-N4-C5-C6 149°; C5-C6-C7-C8 36°; C2-C3-C10-O11 -81°, 0.37
3: C1-C2-C3-N4 -124°; C2-C3-N4-C5 57°; C3-N4-C5-C6 -159°; C5-C6-C7-C8 -178°; C2-C3-C10-O11 93°, 0.66
4: C1-C2-C3-N4 3°; C2-C3-N4-C5 83°; C3-N4-C5-C6 163°; C5-C6-C7-C8 177°; C2-C3-C10-O11 -53°, 2.08
5: C1-C2-C3-N4 -118°; C2-C3-N4-C5 68°; C3-N4-C5-C6 151°; C5-C6-C7-C8 179°; C2-C3-C10-O11 -20°, 2.46

C#Cc1ccc(CO)[nH]1:

1: C5-C6-C7-O8 -128°; C6-C7-O8-H15 57°, 0.00
2: C5-C6-C7-O8 179°; C6-C7-O8-H15 179°, 1.49
3: C5-C6-C7-O8 -56°; C6-C7-O8-H15 -41°, 2.16

CC(=O)N[C@H](C=O)NC(=O)c1ccccc1:

1: C1-C2-N4-C5 165°; C2-N4-C5-C6 48°; N4-C5-C6-O7 -145°; N4-C5-N8-C9 -66°; C5-N8-C9-O10 5°, 0.00
2: C1-C2-N4-C5 166°; C2-N4-C5-C6 47°; N4-C5-C6-O7 -145°; N4-C5-N8-C9 -67°; C5-N8-C9-O10 4°, 0.01
3: C1-C2-N4-C5 165°; C2-N4-C5-C6 47°; N4-C5-C6-O7 -143°; N4-C5-N8-C9 -63°; C5-N8-C9-O10 3°, 0.23
4: C1-C2-N4-C5 -173°; C2-N4-C5-C6 -139°; N4-C5-C6-O7 -159°; N4-C5-N8-C9 62°; C5-N8-C9-O10 -2°; hydrogen bond N4-H···O10 2.30 Å, 3.12
5: C1-C2-N4-C5 -165°; C2-N4-C5-C6 -85°; N4-C5-C6-O7 -129°; N4-C5-N8-C9 -82°; C5-N8-C9-O10 10°, 3.58